# Enthalpies of isomers (computed, gas phase, 298.15 K, from a machine-learned potential, ±1.3 kJ/mol)

## C12H22N4O4

isomer: ΔH relative to the lowest isomer listed (kJ/mol)
- CCOCc1ccc([C@@H](NC)[C@@H](O)[C@@H](CO)NO)nn1: 13
- CCOCc1ccc([C@@H](NC)[C@@H](O)[C@H](CO)NO)nn1: 7
- CCOCc1ccc([C@@H](NC)[C@H](O)[C@@H](CO)NO)nn1: 5
- CCOCc1ccc([C@@H](NC)[C@H](O)[C@H](CO)NO)nn1: 0

## C3H5NO2S

- O=C(O)[C@@H]1N[C@H]1S: 28
- O=C1N[C@@H](O)[C@H]1S: 0